Calculated bond strengths (gas phase, 298.15 K, machine-learned potential, ±0.5 kcal/mol)

N#CCSCCO:

bond: radicals formed; bond dissociation enthalpy (kcal/mol)
C-C: [C]#N + [CH2]SCCO; 110.9
O-H: N#CCSCC[O] + hydrogen atom ([H]); 106.2
C-H: N#CCS[CH]CO + hydrogen atom ([H]); 94.5
C-O: [CH2]CSCC#N + hydroxyl radical ([OH]); 94.0
C-H: N#CCSC[CH]O + hydrogen atom ([H]); 93.1
C-H: N#C[CH]SCCO + hydrogen atom ([H]); 86.4
C-C: [CH2]SCC#N + [CH2]O; 82.0
C-S: N#CC[S] + [CH2]CO; 77.6
C-S: [CH2]C#N + OCC[S]; 64.8

C#CCNC(=O)NCNC(C)=O:

C-H: [C]#CCNC(=O)NCNC(C)=O + hydrogen atom ([H]); 133.6
C-C: [C]#C + [CH2]NC(=O)NCNC(C)=O; 116.5
N-H: C#CCNC(=O)NC[N]C(C)=O + hydrogen atom ([H]); 110.0
N-H: C#CCNC(=O)[N]CNC(C)=O + hydrogen atom ([H]); 106.6
N-H: C#CC[N]C(=O)NCNC(C)=O + hydrogen atom ([H]); 104.0
C-N: C#CCNC(=O)NC[NH] + acetyl radical (C[C]=O); 100.3
C-H: C#CCNC(=O)NCNC([CH2])=O + hydrogen atom ([H]); 98.3
C-N: C#CCN[C]=O + CC(=O)NC[NH]; 97.9
C-N: C#CC[NH] + CC(=O)NCN[C]=O; 95.9
C-N: C#CCNC(=O)N[CH2] + CC([NH])=O; 94.8
C-H: C#CCNC(=O)N[CH]NC(C)=O + hydrogen atom ([H]); 93.6
C-N: C#CCNC([NH])=O + [CH2]NC(C)=O; 90.1
C-C: C#CCNC(=O)NCN[C]=O + methyl radical ([CH3]); 89.6
C-H: C#C[CH]NC(=O)NCNC(C)=O + hydrogen atom ([H]); 82.1
C-N: C#C[CH2] + CC(=O)NCNC([NH])=O; 78.7

C=CC(COC)NC=Cc1ccncc1:

C-C: [CH]=CNC(C=C)COC + [c]1ccncc1; 118.9
C-H: C=CC(COC)NC=Cc1[c]cncc1 + hydrogen atom ([H]); 111.8
C-H: [CH]=CC(COC)NC=Cc1ccncc1 + hydrogen atom ([H]); 111.3
C-H: C=[C]C(COC)NC=Cc1ccncc1 + hydrogen atom ([H]); 109.8
C-H: C=CC(COC)NC=Cc1c[c]ncc1 + hydrogen atom ([H]); 107.1
C-H: C=CC(COC)NC=[C]c1ccncc1 + hydrogen atom ([H]); 106.2
C-H: C=CC(COC)N[C]=Cc1ccncc1 + hydrogen atom ([H]); 105.9
C-N: C=CC([NH])COC + [CH]=Cc1ccncc1; 102.1
C-H: [CH2]OCC(C=C)NC=Cc1ccncc1 + hydrogen atom ([H]); 96.9
C-H: C=CC([CH]OC)NC=Cc1ccncc1 + hydrogen atom ([H]); 96.9
C-C: vinyl radical ([CH]=C) + COC[CH]NC=Cc1ccncc1; 91.0
C-O: [CH2]C(C=C)NC=Cc1ccncc1 + methoxy radical (C[O]); 87.6
C-O: C=CC(C[O])NC=Cc1ccncc1 + methyl radical ([CH3]); 84.4
N-H: C=CC(COC)[N]C=Cc1ccncc1 + hydrogen atom ([H]); 83.5
C-H: C=C[C](COC)NC=Cc1ccncc1 + hydrogen atom ([H]); 78.1
C-C: C=C[CH]NC=Cc1ccncc1 + [CH2]OC; 65.5
C-N: C=C[CH]COC + [NH]C=Cc1ccncc1; 56.1